## Calculated reaction thermochemistry (isolated molecules, 298.15 K, ±0.03 eV)

{"reaction": "C#CC1CCCC(CC)O1 + methane (C) -> C#CC1CCCC(C)O1 + ethane (CC)", "delta_h_ev": 0.116, "delta_g_ev": 0.084, "log10_k": -1.4}
{"reaction": "C#CC1CCCC(CC)O1 + chlorine (ClCl) -> C#CC1CCCC(C(C)Cl)O1 + hydrogen chloride (Cl)", "delta_h_ev": -1.340, "delta_g_ev": -1.305, "log10_k": 22.1}